Conformers, computed (isolated molecules, atoms numbered as in the SMILES, hydrogens last, ±0.004 eV)

**COC/C=C/c1cccc(C(C)=O)c1**

| conformer | shape | ΔE (eV) |
| --- | --- | --- |
| 1 | C1-O2-C3-C4 179°; O2-C3-C4-C5 -1°; C4-C5-C6-C7 167°; C9-C10-C11-C12 -1° | 0.000 |
| 2 | C1-O2-C3-C4 -71°; O2-C3-C4-C5 122°; C4-C5-C6-C7 -10°; C9-C10-C11-C12 0° | 0.002 |
| 3 | C1-O2-C3-C4 -179°; O2-C3-C4-C5 1°; C4-C5-C6-C7 16°; C9-C10-C11-C12 -180° | 0.008 |
| 4 | C1-O2-C3-C4 -178°; O2-C3-C4-C5 2°; C4-C5-C6-C7 -167°; C9-C10-C11-C12 -177° | 0.010 |
| 5 | C1-O2-C3-C4 179°; O2-C3-C4-C5 -1°; C4-C5-C6-C7 -15°; C9-C10-C11-C12 0° | 0.012 |

**COC/C=C/c1cccc(C(F)F)c1**

| conformer | shape | ΔE (eV) |
| --- | --- | --- |
| 1 | C1-O2-C3-C4 70°; O2-C3-C4-C5 -122°; C4-C5-C6-C7 8°; C9-C10-C11-F12 -31° | 0.000 |
| 2 | C1-O2-C3-C4 -70°; O2-C3-C4-C5 123°; C4-C5-C6-C7 -14°; C9-C10-C11-F12 -34° | 0.001 |
| 3 | C1-O2-C3-C4 70°; O2-C3-C4-C5 -121°; C4-C5-C6-C7 -9°; C9-C10-C11-F12 -33° | 0.001 |
| 4 | C1-O2-C3-C4 -71°; O2-C3-C4-C5 123°; C4-C5-C6-C7 171°; C9-C10-C11-F12 151° | 0.002 |
| 5 | C1-O2-C3-C4 178°; O2-C3-C4-C5 -2°; C4-C5-C6-C7 -14°; C9-C10-C11-F12 145° | 0.003 |

**COC/C=C\c1cccc(C(F)F)c1**

| conformer | shape | ΔE (eV) |
| --- | --- | --- |
| 1 | C1-O2-C3-C4 -179°; O2-C3-C4-C5 93°; C4-C5-C6-C7 145°; C9-C10-C11-F12 -27° | 0.000 |
| 2 | C1-O2-C3-C4 178°; O2-C3-C4-C5 96°; C4-C5-C6-C7 -38°; C9-C10-C11-F12 146° | 0.032 |
| 3 | C1-O2-C3-C4 180°; O2-C3-C4-C5 94°; C4-C5-C6-C7 145°; C9-C10-C11-F12 132° | 0.036 |
| 4 | C1-O2-C3-C4 -72°; O2-C3-C4-C5 140°; C4-C5-C6-C7 -143°; C9-C10-C11-F12 155° | 0.046 |